# Calculated conformers (gas phase, atoms numbered as in the SMILES, hydrogens last, from a machine-learned potential, ±0.4 kJ/mol)

## NN[C@H](C(=O)O)c1ccco1

| conformer | shape | relative energy (kJ/mol) |
| --- | --- | --- |
| 1 | H12-N1-N2-C3 -154°; N1-N2-C3-C4 -59°; N2-C3-C4-O5 -16°; C3-C4-O6-H16 178°; N2-C3-C7-C8 -116° | 0.00 |
| 2 | H12-N1-N2-C3 -82°; N1-N2-C3-C4 -145°; N2-C3-C4-O5 -167°; C3-C4-O6-H16 -4°; N2-C3-C7-C8 133° | 6.65 |
| 3 | H12-N1-N2-C3 42°; N1-N2-C3-C4 -56°; N2-C3-C4-O5 -14°; C3-C4-O6-H16 178°; N2-C3-C7-C8 -112° | 7.07 |
| 4 | H12-N1-N2-C3 -34°; N1-N2-C3-C4 171°; N2-C3-C4-O5 -29°; C3-C4-O6-H16 177°; N2-C3-C7-C8 -118° | 7.46 |
| 5 | H12-N1-N2-C3 36°; N1-N2-C3-C4 75°; N2-C3-C4-O5 -55°; C3-C4-O6-H16 179°; N2-C3-C7-C8 94° | 7.71 |

## CC(=O)NCC(=O)[C@H](O)OC(F)(F)F

| conformer | shape | relative energy (kJ/mol) |
| --- | --- | --- |
| 1 | C1-C2-N4-C5 -174°; C2-N4-C5-C6 64°; N4-C5-C6-O7 47°; C5-C6-C8-O9 81°; C6-C8-O9-H22 -28°; hydrogen bond O9-H···O3 1.82 Å | 0.00 |
| 2 | C1-C2-N4-C5 -179°; C2-N4-C5-C6 61°; N4-C5-C6-O7 -160°; C5-C6-C8-O9 179°; C6-C8-O9-H22 -15°; hydrogen bond O9-H···O7 2.02 Å | 2.06 |
| 3 | C1-C2-N4-C5 177°; C2-N4-C5-C6 -55°; N4-C5-C6-O7 -46°; C5-C6-C8-O9 -179°; C6-C8-O9-H22 -15°; hydrogen bond O9-H···O7 2.06 Å | 3.76 |
| 4 | C1-C2-N4-C5 -179°; C2-N4-C5-C6 -178°; N4-C5-C6-O7 0°; C5-C6-C8-O9 -170°; C6-C8-O9-H22 -23°; hydrogen bond O9-H···O7 2.08 Å | 6.59 |
| 5 | C1-C2-N4-C5 174°; C2-N4-C5-C6 -58°; N4-C5-C6-O7 -51°; C5-C6-C8-O9 -42°; C6-C8-O9-H22 -37°; hydrogen bond O9-H···O3 1.85 Å | 8.33 |

## C[Si](C)(C)c1ccc2nc(Cl)nnc2c1

| conformer | shape | relative energy (kJ/mol) |
| --- | --- | --- |
| 1 | C1-Si2-C5-C6 -59° | 0.00 |
| 2 | C1-Si2-C5-C6 1° | 1.90 |